Computed geometry and vibrations (isolated molecules, Å, at the energy minimum)

CP(C)[C@@H]1C[C@H]([N+](=O)[O-])CS[C@@H]1Br, C7H13BrNO2PS:

Harmonic vibrations (cm^-1): 32, 50, 56, 94, 108, 143, 167, 196, 203, 217, 241, 244, 274, 286, 305, 352, 383, 388, 490, 512, 647, 678, 690, 725, 731, 744, 791, 818, 832, 861, 878, 900, 920, 960, 964, 969, 1042, 1115, 1128, 1153, 1177, 1208, 1246, 1279, 1281, 1316, 1320, 1332, 1344, 1374, 1383, 1410, 1466, 1470, 1473, 1477, 1486, 1497, 1606, 3002, 3020, 3026, 3048, 3079, 3097, 3110, 3112, 3115, 3125, 3128, 3128, 3141
Zero-point energy: 530 kJ/mol
Entropy at 298.15 K (vibrations below 60 cm^-1 counted as 60): 519.4 J/(mol K)
Rotational constants (GHz): 0.559, 0.367, 0.273

26
CP(C)[C@@H]1C[C@H]([N+](=O)[O-])CS[C@@H]1Br C7H13BrNO2PS
H -1.6457 0.6730 2.7964
C 0.7491 2.0967 1.9039
H 1.6835 -1.7819 -0.4066
H -2.1934 -0.8442 0.8316
C 0.7169 0.1019 -0.8338
H -0.4462 -1.6610 -2.6095
H 1.6606 2.1464 1.3099
H 0.6288 3.0602 2.3982
O 2.0019 -1.4084 -3.4380
C -0.2976 0.0608 0.3083
O 3.3268 -0.6799 -1.8822
H 0.8579 1.3212 2.6637
N 2.2602 -1.1209 -2.2804
Br -2.6220 0.1067 -1.4079
C 1.1813 -1.2924 -1.2395
H -2.9142 1.2199 1.6675
C -1.9555 1.4717 2.1192
P -0.7073 1.8139 0.8153
H 0.1579 -0.4348 1.1746
H 1.5879 0.6825 -0.5312
S -1.1399 -2.4676 -0.4590
H 0.4098 -3.1209 -2.1024
C 0.0530 -2.1474 -1.7735
H 0.2694 0.5955 -1.6998
C -1.5282 -0.7745 -0.0243
H -2.0950 2.3834 2.6997

CP(C)[C@@H]1C[C@H]([N+](=O)[O-])CS[C@H]1Br, C7H13BrNO2PS:

Harmonic vibrations (cm^-1): 12, 43, 49, 95, 118, 133, 164, 184, 199, 212, 235, 270, 280, 288, 311, 346, 354, 365, 426, 532, 683, 690, 706, 718, 725, 767, 808, 821, 835, 856, 878, 910, 921, 958, 972, 1004, 1047, 1089, 1131, 1150, 1172, 1175, 1247, 1256, 1308, 1312, 1317, 1334, 1352, 1370, 1388, 1407, 1466, 1470, 1475, 1479, 1486, 1503, 1607, 3026, 3030, 3031, 3040, 3068, 3085, 3110, 3112, 3113, 3121, 3134, 3135, 3157
Zero-point energy: 530 kJ/mol
Entropy at 298.15 K (vibrations below 60 cm^-1 counted as 60): 521.1 J/(mol K)
Rotational constants (GHz): 0.646, 0.317, 0.227

26
CP(C)[C@@H]1C[C@H]([N+](=O)[O-])CS[C@H]1Br C7H13BrNO2PS
H -0.1679 -0.4434 3.7173
H -2.1044 -0.0216 -2.3578
C -1.6198 -0.9706 -2.1351
O -0.0845 0.6879 -3.7511
Br -2.5379 -1.0135 2.2176
C 0.1935 0.2210 -0.8251
H -0.2527 1.1852 -1.0871
C 0.6721 0.0591 3.2471
C 1.7705 1.6508 1.2895
C -0.2979 -0.2252 0.5593
P 0.1051 1.0953 1.8398
H -2.3179 0.4959 0.2867
H 1.1340 0.7183 3.9821
N 0.4877 -0.2379 -3.1949
H 2.4619 0.8249 1.1142
H 1.7074 2.2696 0.3969
H 0.1815 -1.1697 0.8326
C -0.1318 -0.7754 -1.9326
O 1.5367 -0.7429 -3.5626
H 1.2737 0.3536 -0.7999
C -1.8068 -0.4406 0.5077
H 2.1722 2.2707 2.0910
H -1.8196 -1.6625 -2.9524
S -2.3286 -1.7198 -0.6553
H 0.3664 -1.7259 -1.7602
H 1.4070 -0.6832 2.9321

CC[C@@H]1CN(C=O)CCO1, C7H13NO2:

Harmonic vibrations (cm^-1): 38, 92, 126, 169, 224, 255, 304, 312, 352, 362, 419, 477, 499, 602, 708, 769, 834, 864, 914, 948, 994, 1006, 1023, 1053, 1098, 1118, 1136, 1171, 1183, 1222, 1246, 1284, 1296, 1312, 1326, 1366, 1389, 1393, 1416, 1418, 1426, 1429, 1480, 1481, 1488, 1493, 1502, 1506, 1517, 1747, 2965, 2979, 3006, 3018, 3036, 3038, 3045, 3080, 3099, 3117, 3118, 3134, 3138
Zero-point energy: 530 kJ/mol
Entropy at 298.15 K (vibrations below 60 cm^-1 counted as 60): 408.2 J/(mol K)
Rotational constants (GHz): 3.006, 0.763, 0.660

23
CC[C@@H]1CN(C=O)CCO1 C7H13NO2
H -0.7570 -0.9804 1.6841
C -1.8654 -0.5227 -0.8700
H 1.0692 2.2474 1.0487
C 1.4581 0.9997 -0.6532
H 2.0542 0.1124 -0.8944
C 1.5868 -0.4663 2.5182
H 0.1529 -1.2202 -0.5812
H -2.4338 0.3830 -0.6491
C 1.5673 1.2998 0.8292
H -2.9372 -0.9595 -2.6975
H 1.8135 1.8396 -1.2459
H -2.3254 -1.3382 -0.3071
H -1.3560 -1.7300 -2.5918
H -1.4712 -0.0037 -2.9269
O 2.7320 -0.2620 2.8693
H -1.0971 0.7357 1.3848
H 0.9651 -1.2615 2.9572
H 2.6035 1.3530 1.1547
N 0.9223 0.2337 1.5688
C -0.4555 -0.3318 -0.3557
O 0.1072 0.7854 -1.0290
C -1.9115 -0.8210 -2.3608
C -0.4220 -0.0925 1.1476

C[C@@H](CN)OC(=O)C[C@@H]1C[C@@H]2OCOC[C@@]2([Si](C)(C)CN)O1, C14H28N2O5Si:

Harmonic vibrations (cm^-1): 17, 26, 38, 47, 76, 88, 101, 119, 127, 146, 153, 158, 186, 190, 200, 205, 210, 222, 226, 227, 241, 246, 259, 275, 301, 333, 347, 352, 368, 382, 406, 435, 444, 471, 485, 520, 530, 539, 590, 626, 649, 670, 678, 696, 709, 732, 762, 771, 802, 829, 846, 856, 864, 872, 898, 906, 926, 936, 948, 960, 989, 997, 1025, 1048, 1066, 1070, 1078, 1080, 1090, 1103, 1107, 1118, 1121, 1135, 1164, 1176, 1204, 1213, 1219, 1236, 1252, 1265, 1275, 1281, 1281, 1286, 1292, 1306, 1318, 1328, 1351, 1363, 1367, 1371, 1375, 1398, 1422, 1424, 1428, 1446, 1452, 1461, 1467, 1471, 1472, 1481, 1490, 1496, 1506, 1509, 1513, 1514, 1525, 1656, 1661, 1788, 2929, 2977, 2982, 2988, 3000, 3024, 3029, 3034, 3035, 3048, 3063, 3068, 3086, 3088, 3103, 3108, 3116, 3128, 3132, 3138, 3138, 3141, 3153, 3167, 3498, 3500, 3582, 3592
Zero-point energy: 1128 kJ/mol
Entropy at 298.15 K (vibrations below 60 cm^-1 counted as 60): 687.2 J/(mol K)
Rotational constants (GHz): 0.499, 0.140, 0.132

50
C[C@@H](CN)OC(=O)C[C@@H]1C[C@@H]2OCOC[C@@]2([Si](C)(C)CN)O1 C14H28N2O5Si
H -0.7893 -1.8651 4.2904
H 2.2391 -1.6578 -0.1504
H 1.1130 1.4801 -3.7790
O 2.7043 1.1034 -1.7017
N -1.1064 2.9289 2.2653
H -1.6557 2.7812 1.4286
C 1.1201 0.4598 2.9770
H 2.1738 -0.0221 0.5523
C -3.8109 0.3430 0.9306
Si -0.7324 0.2370 2.9532
H -1.0845 2.2302 4.2319
O -2.6987 1.1076 0.5076
H -2.5860 1.8413 3.4135
H 1.8253 -0.0156 -5.6294
H 3.3538 0.4076 -3.7436
H -2.1289 -0.4919 -0.6149
H -0.4081 1.0509 -1.4131
H -0.1687 0.7769 -4.5006
C -1.2769 -0.6748 1.3253
H 0.1021 1.3842 0.2632
H 3.1930 -2.5520 -4.4964
C 2.8237 -0.5398 -3.8379
C 1.5401 -0.3347 -4.6199
H 1.4156 0.7868 3.9764
H 1.6417 -0.4711 2.7574
H 1.4440 1.2284 2.2759
H -2.8198 -2.0834 0.7451
H 4.6220 -1.7132 -3.8825
C -2.5147 -1.5082 1.6275
N 0.6477 0.5942 -3.9339
H 3.9784 -1.3052 -5.4764
H -2.4196 -2.1786 2.4763
C -1.2099 -0.8632 4.3913
C 3.7093 -1.5936 -4.4613
O -3.5193 -0.5456 1.9765
O 2.4933 -0.9944 -2.5128
H -4.5540 1.0384 1.3058
C 1.8626 -0.6446 -0.2801
H -0.8223 -0.4371 5.3186
H 0.0745 -1.2635 -1.2647
H -1.3272 3.8586 2.5966
H 1.0302 -1.2957 -4.7096
O -0.1786 -1.4250 0.7760
C -1.6946 0.1851 0.1395
H -4.1912 -0.2223 0.0692
C 0.3452 -0.7005 -0.3676
C -0.3694 0.6578 -0.4001
C -1.5027 1.9257 3.2663
C 2.4090 -0.0556 -1.5514
H -2.2920 -0.9523 4.4900

C[C@@H](CN)OC(=O)C[C@@H]1C[C@H]2OCOC[C@@]2([Si](C)(C)CN)O1, C14H28N2O5Si:

Harmonic vibrations (cm^-1): 18, 31, 38, 47, 66, 88, 90, 108, 110, 122, 141, 145, 154, 156, 169, 173, 190, 198, 213, 222, 223, 232, 236, 247, 262, 311, 317, 335, 356, 385, 409, 429, 449, 461, 497, 510, 528, 555, 602, 626, 644, 689, 697, 705, 713, 736, 773, 777, 814, 830, 837, 852, 864, 867, 874, 904, 909, 921, 937, 957, 962, 977, 1016, 1047, 1057, 1067, 1073, 1079, 1094, 1100, 1122, 1128, 1136, 1145, 1152, 1187, 1196, 1211, 1216, 1225, 1237, 1243, 1255, 1276, 1289, 1293, 1295, 1318, 1333, 1348, 1354, 1357, 1361, 1377, 1383, 1399, 1401, 1418, 1430, 1438, 1446, 1455, 1458, 1460, 1463, 1471, 1494, 1495, 1496, 1508, 1511, 1517, 1532, 1656, 1671, 1791, 2965, 2967, 2973, 2989, 3014, 3026, 3030, 3035, 3046, 3051, 3080, 3083, 3100, 3102, 3110, 3111, 3112, 3115, 3123, 3126, 3128, 3143, 3145, 3151, 3504, 3513, 3591, 3599
Zero-point energy: 1125 kJ/mol
Entropy at 298.15 K (vibrations below 60 cm^-1 counted as 60): 706.9 J/(mol K)
Rotational constants (GHz): 0.450, 0.154, 0.137

50
C[C@@H](CN)OC(=O)C[C@@H]1C[C@H]2OCOC[C@@]2([Si](C)(C)CN)O1 C14H28N2O5Si
O -3.7274 -1.9032 -1.0582
H 4.4786 3.3625 0.4394
H -3.0109 -0.2884 -2.1289
C -1.5442 -0.9520 -0.6733
H 4.1758 0.8830 0.5259
H 1.6617 -1.3865 -0.1648
C -4.2789 -1.0709 -0.0809
H -0.3780 3.2992 -0.6850
H -2.2867 -1.8612 -2.5051
C 2.9181 2.3470 1.4715
H -1.0647 -4.0784 -2.0187
H 0.6529 -3.1188 -3.6270
C 3.9003 3.4903 1.3625
N 3.2028 4.7666 1.4541
H -1.4962 -0.3136 1.4033
H -2.4502 -3.8881 0.5325
H 0.6547 2.2601 -1.6477
O -0.6257 0.0152 -1.1996
C -2.1577 -0.2351 0.5431
O -3.3897 -0.8020 0.9666
C -1.1726 1.3334 -1.0189
C -2.6484 -1.2316 -1.6964
C 0.8086 1.9661 0.4452
O 2.0406 2.4869 0.3250
H 4.5942 3.4127 2.1999
H -2.0041 1.8971 0.9307
H -5.1214 -1.5940 0.3594
C -2.2200 1.2338 0.0988
H 4.2551 0.8891 2.2939
H 1.6295 -2.7723 0.9356
C 3.5890 0.9927 1.4379
H 3.8632 5.5312 1.4533
H -1.7413 -3.0267 1.8934
H -0.9347 -4.4617 1.2502
N 0.1319 -2.6158 -2.9230
H -4.6107 -0.1355 -0.5534
H -1.6538 1.6406 -1.9519
H 0.6877 -1.8163 -2.6497
H -3.2105 1.4722 -0.2851
H 2.3113 2.4645 2.3675
H 0.6148 -4.1953 -1.5342
C -0.0094 2.2751 -0.7845
C -1.5076 -3.5730 0.9791
C -0.1826 -3.4791 -1.7748
O 0.4238 1.3691 1.4185
H 0.8629 -1.2444 1.3951
H 2.6131 4.8871 0.6413
Si -0.5459 -2.5047 -0.2051
H 2.8496 0.1974 1.4794
C 1.0526 -1.9240 0.5631

C[C@@H](CN)OC(=O)C[C@@H]1C[C@H]2OCOC[C@]2([Si](C)(C)CN)O1, C14H28N2O5Si:

Harmonic vibrations (cm^-1): 13, 22, 26, 36, 64, 75, 107, 124, 134, 139, 142, 146, 170, 177, 193, 201, 208, 216, 226, 232, 236, 247, 272, 280, 295, 339, 340, 346, 368, 402, 413, 429, 436, 463, 492, 526, 536, 572, 580, 614, 642, 681, 690, 699, 709, 738, 776, 802, 805, 814, 836, 846, 862, 875, 888, 890, 906, 911, 931, 935, 974, 1002, 1036, 1040, 1050, 1059, 1071, 1080, 1091, 1100, 1116, 1122, 1145, 1149, 1165, 1168, 1198, 1210, 1220, 1237, 1240, 1254, 1260, 1283, 1286, 1293, 1299, 1328, 1340, 1351, 1354, 1360, 1367, 1375, 1386, 1397, 1414, 1419, 1425, 1428, 1448, 1456, 1461, 1470, 1470, 1476, 1486, 1491, 1497, 1503, 1507, 1514, 1523, 1662, 1668, 1776, 2948, 2977, 2981, 2994, 3029, 3030, 3030, 3041, 3046, 3047, 3068, 3074, 3082, 3098, 3109, 3112, 3128, 3128, 3131, 3132, 3132, 3132, 3142, 3156, 3501, 3505, 3589, 3591
Zero-point energy: 1128 kJ/mol
Entropy at 298.15 K (vibrations below 60 cm^-1 counted as 60): 691.4 J/(mol K)
Rotational constants (GHz): 0.461, 0.156, 0.146

50
C[C@@H](CN)OC(=O)C[C@@H]1C[C@H]2OCOC[C@]2([Si](C)(C)CN)O1 C14H28N2O5Si
C 1.4258 0.1373 -1.6445
C -1.7295 1.3849 1.2080
H -1.9701 -0.1128 2.6873
C 3.4709 -2.5595 0.4945
H -3.8016 4.7583 -0.2115
C 2.2292 -2.8258 -2.2822
H 2.7638 2.0477 -0.4462
C 1.4653 0.2508 0.7517
H 1.0012 1.2296 0.5663
O -2.6045 1.6726 0.2359
H 1.2413 -0.3729 -2.5855
C 1.0606 -0.6579 -0.4020
H -4.0043 2.9736 2.0947
H 0.5269 -3.5703 1.2427
H 3.3405 -2.2878 1.5411
N -0.5498 -3.7439 -0.6321
C -2.5905 3.0149 -0.3055
H 3.8222 -3.5929 0.4501
H 1.2006 -4.6545 0.0497
C -3.8047 3.7594 0.2291
C -0.5519 -0.8420 1.2618
C -2.6050 2.8805 -1.8108
H -2.6631 -0.5277 1.1085
H 2.9222 -2.1193 -2.7384
H 0.5820 0.3399 2.7374
H -4.7068 3.2577 -0.1250
H -1.0028 -2.8397 -0.6339
O -0.9633 2.1790 1.6995
H -2.5915 3.8671 -2.2723
C 0.6833 -3.6961 0.1612
C -1.8155 -0.0649 1.6088
C 0.7614 -0.3690 1.9342
H -3.5023 2.3564 -2.1374
H 4.2478 -1.9162 0.0840
H 4.3076 1.1168 -0.4284
O 2.8627 0.4280 0.8030
H 1.3057 -2.8491 -2.8608
H 2.6732 -3.8216 -2.3382
H -1.2026 -4.4201 -0.2610
H -3.0264 4.2641 2.0455
C 3.2252 1.0520 -0.4085
H 1.3236 -1.2204 2.3171
Si 1.8956 -2.4097 -0.4952
H -0.7409 -1.8870 1.5151
N -3.8886 3.8860 1.6744
O -0.3593 -0.7463 -0.1701
H -1.7360 2.3234 -2.1552
H -1.6785 3.5004 0.0392
H 0.9082 1.1051 -1.6470
O 2.8428 0.3217 -1.5489